Computed reaction enthalpies from bond strengths (gas phase, 298.15 K, bond dissociation enthalpies in kJ/mol, from a machine-learned potential, ±2 kJ/mol)

CC(=O)c1nc(CN)c[nH]1 + [H][H] → NCc1c[nH]cn1 + CC=O: ΔH 20.4 kJ/mol
  broken: C-C in CC(=O)c1nc(CN)c[nH]1 445.4, H-H in [H][H] 435.4
  formed: C-H in NCc1c[nH]cn1 487.5, C-H in CC=O 372.9

CC(=O)c1nc(Cl)c[nH]1 + Cl → ClCl + CC(=O)c1ncc[nH]1: ΔH 114.4 kJ/mol
  broken: Cl-C in CC(=O)c1nc(Cl)c[nH]1 417.4, Cl-H in Cl 431.1
  formed: Cl-Cl in ClCl 242.0, C-H in CC(=O)c1ncc[nH]1 492.1

CC(=O)c1nc(F)c[nH]1 + ClCl → Cl + CC(=O)c1nc(F)c(Cl)[nH]1: ΔH -100.5 kJ/mol
  broken: H-C in CC(=O)c1nc(F)c[nH]1 512.3, Cl-Cl in ClCl 242.0
  formed: H-Cl in Cl 431.1, C-Cl in CC(=O)c1nc(F)c(Cl)[nH]1 423.7

CC(=O)c1nc(N(C)C)c[nH]1 + S → CC(=O)S + CN(C)c1c[nH]cn1: ΔH 30.8 kJ/mol
  broken: C-C in CC(=O)c1nc(N(C)C)c[nH]1 448.9, S-H in S 380.5
  formed: C-S in CC(=O)S 310.1, C-H in CN(C)c1c[nH]cn1 488.5